Bonds broken and formed, computed (isolated molecules, 298.15 K, bond dissociation enthalpies in kJ/mol, from a machine-learned potential, ±2 kJ/mol)

C=Cc1c[nH]c2cc(N)ccc12 + water, O → C=C(O)c1c[nH]c2cc(N)ccc12 + hydrogen, [H][H]
Broken: C-H in C=Cc1c[nH]c2cc(N)ccc12 431, O-H in water, O 496
Formed: C-O in C=C(O)c1c[nH]c2cc(N)ccc12 433, H-H in hydrogen, [H][H] 435
ΔH = 927 - 868 = 59 kJ/mol

CC(=O)C=C(O)C(N)=O + hydrogen chloride, Cl → chloromethane, CCl + NC(=O)C(O)=CC=O
Broken: C-C in CC(=O)C=C(O)C(N)=O 378, Cl-H in hydrogen chloride, Cl 431
Formed: C-Cl in chloromethane, CCl 350, C-H in NC(=O)C(O)=CC=O 395
ΔH = 809 - 745 = 64 kJ/mol